Reaction thermochemistry (calculated, isolated molecules, 298.15 K, machine-learned potential, ±0.6 kcal/mol)

{"reaction": "COC(=O)C(N)CCF + C ⇌ CCF + COC(=O)C(C)N", "heat_of_reaction_kcal_per_mol": 2.7, "gibbs_energy_of_reaction_kcal_per_mol": 0.6}
{"reaction": "COC(=O)C(N)CCF + O ⇌ CO + NC(CCF)C(=O)O", "heat_of_reaction_kcal_per_mol": 5.3, "gibbs_energy_of_reaction_kcal_per_mol": 4.7}
{"reaction": "COC(=O)C(N)CCF + ClCl ⇌ NC(CCF)C(=O)OCCl + Cl", "heat_of_reaction_kcal_per_mol": -27.4, "gibbs_energy_of_reaction_kcal_per_mol": -26.5}
{"reaction": "COC(=O)C(N)CCF + C ⇌ CCC(N)C(=O)OC + CF", "heat_of_reaction_kcal_per_mol": 6.5, "gibbs_energy_of_reaction_kcal_per_mol": 5.1}
{"reaction": "C=Cc1cc(CC)cs1 + ClCl ⇌ C=Cc1cc(CC)c(Cl)s1 + Cl", "heat_of_reaction_kcal_per_mol": -26.5, "gibbs_energy_of_reaction_kcal_per_mol": -26.0}
{"reaction": "C=Cc1cc(CC)cs1 + [H][H] ⇌ CCc1csc(CC)c1", "heat_of_reaction_kcal_per_mol": -27.1, "gibbs_energy_of_reaction_kcal_per_mol": -18.6}
{"reaction": "C=Cc1cc(CC)cs1 + ClCl ⇌ C=Cc1cc(CCCl)cs1 + Cl", "heat_of_reaction_kcal_per_mol": -28.7, "gibbs_energy_of_reaction_kcal_per_mol": -28.3}
{"reaction": "C=Cc1cc(CC)cs1 + O ⇌ CCc1csc(C(C)O)c1", "heat_of_reaction_kcal_per_mol": -8.7, "gibbs_energy_of_reaction_kcal_per_mol": 2.5}
{"reaction": "CC(=O)Nc1cnns1 + ClCl ⇌ O=C(CCl)Nc1cnns1 + Cl", "heat_of_reaction_kcal_per_mol": -25.9, "gibbs_energy_of_reaction_kcal_per_mol": -24.8}
{"reaction": "CC(=O)Nc1cnns1 + C ⇌ CC + O=CNc1cnns1", "heat_of_reaction_kcal_per_mol": 9.8, "gibbs_energy_of_reaction_kcal_per_mol": 9.7}
{"reaction": "CC(=O)Nc1cnns1 + O ⇌ CC(=O)O + Nc1cnns1", "heat_of_reaction_kcal_per_mol": 3.2, "gibbs_energy_of_reaction_kcal_per_mol": 1.7}
{"reaction": "CC(=O)Nc1cnns1 + O[N+](=O)[O-] ⇌ CC(=O)Nc1snnc1[N+](=O)[O-] + O", "heat_of_reaction_kcal_per_mol": -29.2, "gibbs_energy_of_reaction_kcal_per_mol": -27.4}
{"reaction": "CCNS(=O)(=O)CF + C ⇌ CC + CNS(=O)(=O)CF", "heat_of_reaction_kcal_per_mol": 4.6, "gibbs_energy_of_reaction_kcal_per_mol": 3.8}
{"reaction": "CCNS(=O)(=O)CF + ClCl ⇌ O=S(=O)(CF)NCCCl + Cl", "heat_of_reaction_kcal_per_mol": -28.0, "gibbs_energy_of_reaction_kcal_per_mol": -27.2}
{"reaction": "CCNS(=O)(=O)CF + ClCl ⇌ CC(Cl)NS(=O)(=O)CF + Cl", "heat_of_reaction_kcal_per_mol": -32.6, "gibbs_energy_of_reaction_kcal_per_mol": -31.4}
{"reaction": "C=CCc1ccccc1 + O ⇌ CC(O)Cc1ccccc1", "heat_of_reaction_kcal_per_mol": -14.0, "gibbs_energy_of_reaction_kcal_per_mol": -2.7}
{"reaction": "C=CCc1ccccc1 + Cl ⇌ ClCCCc1ccccc1", "heat_of_reaction_kcal_per_mol": -15.9, "gibbs_energy_of_reaction_kcal_per_mol": -5.0}
{"reaction": "C=CCc1ccccc1 + Cl ⇌ CC(Cl)Cc1ccccc1", "heat_of_reaction_kcal_per_mol": -18.3, "gibbs_energy_of_reaction_kcal_per_mol": -7.5}
{"reaction": "C=CCc1ccccc1 + O[N+](=O)[O-] ⇌ C=CCc1ccccc1[N+](=O)[O-] + O", "heat_of_reaction_kcal_per_mol": -28.2, "gibbs_energy_of_reaction_kcal_per_mol": -26.5}
{"reaction": "CP(C)n1cnc(N)n1 + ClCl ⇌ CP(C)n1nc(N)nc1Cl + Cl", "heat_of_reaction_kcal_per_mol": -26.1, "gibbs_energy_of_reaction_kcal_per_mol": -25.5}
{"reaction": "CP(C)n1cnc(N)n1 + O[N+](=O)[O-] ⇌ CP(C)n1nc(N)nc1[N+](=O)[O-] + O", "heat_of_reaction_kcal_per_mol": -19.8, "gibbs_energy_of_reaction_kcal_per_mol": -18.0}
{"reaction": "CP(C)n1cnc(N)n1 + ClCl ⇌ CP(CCl)n1cnc(N)n1 + Cl", "heat_of_reaction_kcal_per_mol": -25.1, "gibbs_energy_of_reaction_kcal_per_mol": -24.7}
{"reaction": "CCCc1c[nH]cn1 + O[N+](=O)[O-] ⇌ CCCc1c[nH]c([N+](=O)[O-])n1 + O", "heat_of_reaction_kcal_per_mol": -27.4, "gibbs_energy_of_reaction_kcal_per_mol": -25.7}
{"reaction": "CCCc1c[nH]cn1 + ClCl ⇌ CC(Cl)Cc1c[nH]cn1 + Cl", "heat_of_reaction_kcal_per_mol": -32.6, "gibbs_energy_of_reaction_kcal_per_mol": -31.7}
{"reaction": "CCCc1c[nH]cn1 + ClCl ⇌ CCCc1nc[nH]c1Cl + Cl", "heat_of_reaction_kcal_per_mol": -26.9, "gibbs_energy_of_reaction_kcal_per_mol": -26.1}
{"reaction": "CCCc1c[nH]cn1 + O[N+](=O)[O-] ⇌ CCCc1nc[nH]c1[N+](=O)[O-] + O", "heat_of_reaction_kcal_per_mol": -29.9, "gibbs_energy_of_reaction_kcal_per_mol": -28.1}
{"reaction": "NC(=O)NBr + O ⇌ NBr + NC(=O)O", "heat_of_reaction_kcal_per_mol": -1.7, "gibbs_energy_of_reaction_kcal_per_mol": -2.6}
{"reaction": "NC(=O)NBr + O ⇌ N + O=C(O)NBr", "heat_of_reaction_kcal_per_mol": 3.2, "gibbs_energy_of_reaction_kcal_per_mol": 3.5}
{"reaction": "CSc1cocc1CO + O[N+](=O)[O-] ⇌ CSc1coc([N+](=O)[O-])c1CO + O", "heat_of_reaction_kcal_per_mol": -26.7, "gibbs_energy_of_reaction_kcal_per_mol": -24.9}
{"reaction": "CSc1cocc1CO + C ⇌ CO + CSc1cocc1C", "heat_of_reaction_kcal_per_mol": 5.3, "gibbs_energy_of_reaction_kcal_per_mol": 3.1}
{"reaction": "CSc1cocc1CO ⇌ CSc1cocc1C=O + [H][H]", "heat_of_reaction_kcal_per_mol": 15.9, "gibbs_energy_of_reaction_kcal_per_mol": 7.6}
{"reaction": "CSc1cocc1CO + ClCl ⇌ CSc1cocc1C(O)Cl + Cl", "heat_of_reaction_kcal_per_mol": -32.3, "gibbs_energy_of_reaction_kcal_per_mol": -31.3}
{"reaction": "CCB(C)C + ClCl ⇌ CB(C)CCCl + Cl", "heat_of_reaction_kcal_per_mol": -29.8, "gibbs_energy_of_reaction_kcal_per_mol": -29.0}
{"reaction": "CCB(C)C + ClCl ⇌ CB(C)C(C)Cl + Cl", "heat_of_reaction_kcal_per_mol": -30.2, "gibbs_energy_of_reaction_kcal_per_mol": -29.0}